Computed electron affinities of radicals (isolated molecules, 298.15 K, from a machine-learned potential, ±3 kJ/mol)

| radical | anion | electron affinity (kJ/mol) |
| --- | --- | --- |
| CP(C)C1(CN2CC(NN)C2(CC[O])C(O)=NO)CCCC1 | CP(C)C1(CN2CC(NN)C2(CC[O-])C(O)=NO)CCCC1 | 239 |
| CP(C)C1(CN2CC(NN)C2(CCO)C([O])=NO)CCCC1 | CP(C)C1(CN2CC(NN)C2(CCO)C([O-])=NO)CCCC1 | 292 |
| CP(C)C1(Cl)CC[N]C1 | CP(C)C1(Cl)CC[N-]C1 | 110 |
| CP(C)C1([NH])CC(F)CCCC1C(F)F | CP(C)C1([NH-])CC(F)CCCC1C(F)F | 167 |
| CP(C)C1([NH])CCC2(C)CCCCC2O1 | CP(C)C1([NH-])CCC2(C)CCCCC2O1 | 161 |
| CP(C)C1([N]N)CCCOC1 | CP(C)C1([N-]N)CCCOC1 | 55 |
| CP(C)C1(N[NH])CCCOC1 | CP(C)C1(N[NH-])CCCOC1 | 32 |